Enthalpies of homolysis (calculated, gas phase, 298.15 K, some bonds left out, machine-learned potential, ±0.5 kcal/mol):

**O=C(O)CSCCO**

{"bond": "C-O", "radicals_formed": "O=[C]CSCCO + hydroxyl radical ([OH])", "enthalpy_of_homolysis_kcal_per_mol": 109.2}
{"bond": "O-H", "radicals_formed": "[O]CCSCC(=O)O + hydrogen atom ([H])", "enthalpy_of_homolysis_kcal_per_mol": 107.0}
{"bond": "O-H", "radicals_formed": "[O]C(=O)CSCCO + hydrogen atom ([H])", "enthalpy_of_homolysis_kcal_per_mol": 105.1}
{"bond": "C-O", "radicals_formed": "[CH2]CSCC(=O)O + hydroxyl radical ([OH])", "enthalpy_of_homolysis_kcal_per_mol": 94.8}
{"bond": "C-H", "radicals_formed": "O=C(O)CS[CH]CO + hydrogen atom ([H])", "enthalpy_of_homolysis_kcal_per_mol": 94.6}
{"bond": "C-H", "radicals_formed": "O=C(O)CSC[CH]O + hydrogen atom ([H])", "enthalpy_of_homolysis_kcal_per_mol": 91.0}
{"bond": "C-H", "radicals_formed": "O=C(O)[CH]SCCO + hydrogen atom ([H])", "enthalpy_of_homolysis_kcal_per_mol": 85.5}
{"bond": "C-C", "radicals_formed": "O=[C]O + [CH2]SCCO", "enthalpy_of_homolysis_kcal_per_mol": 84.5}
{"bond": "C-C", "radicals_formed": "[CH2]SCC(=O)O + [CH2]O", "enthalpy_of_homolysis_kcal_per_mol": 82.1}
{"bond": "C-S", "radicals_formed": "O=C(O)C[S] + [CH2]CO", "enthalpy_of_homolysis_kcal_per_mol": 77.6}
{"bond": "C-S", "radicals_formed": "[CH2]C(=O)O + OCC[S]", "enthalpy_of_homolysis_kcal_per_mol": 69.2}

**bromocyclopentane (BrC1CCCC1)**

{"bond": "C-H", "radicals_formed": "BrC1C[CH]CC1 + hydrogen atom ([H])", "enthalpy_of_homolysis_kcal_per_mol": 96.9}
{"bond": "C-H", "radicals_formed": "Br[C]1CCCC1 + hydrogen atom ([H])", "enthalpy_of_homolysis_kcal_per_mol": 96.2}
{"bond": "C-H", "radicals_formed": "BrC1[CH]CCC1 + hydrogen atom ([H])", "enthalpy_of_homolysis_kcal_per_mol": 93.7}
{"bond": "C-Br", "radicals_formed": "bromine atom ([Br]) + [CH]1CCCC1", "enthalpy_of_homolysis_kcal_per_mol": 69.4}

**C#CCC(=O)NCO**

{"bond": "C-H", "radicals_formed": "[C]#CCC(=O)NCO + hydrogen atom ([H])", "enthalpy_of_homolysis_kcal_per_mol": 133.7}
{"bond": "C-C", "radicals_formed": "[C]#C + [CH2]C(=O)NCO", "enthalpy_of_homolysis_kcal_per_mol": 121.7}
{"bond": "N-H", "radicals_formed": "C#CCC(=O)[N]CO + hydrogen atom ([H])", "enthalpy_of_homolysis_kcal_per_mol": 111.1}
{"bond": "O-H", "radicals_formed": "C#CCC(=O)NC[O] + hydrogen atom ([H])", "enthalpy_of_homolysis_kcal_per_mol": 107.6}
{"bond": "C-N", "radicals_formed": "C#CCC([NH])=O + [CH2]O", "enthalpy_of_homolysis_kcal_per_mol": 100.6}
{"bond": "C-N", "radicals_formed": "C#CC[C]=O + [NH]CO", "enthalpy_of_homolysis_kcal_per_mol": 100.6}
{"bond": "C-H", "radicals_formed": "C#CCC(=O)N[CH]O + hydrogen atom ([H])", "enthalpy_of_homolysis_kcal_per_mol": 96.2}
{"bond": "C-O", "radicals_formed": "C#CCC(=O)N[CH2] + hydroxyl radical ([OH])", "enthalpy_of_homolysis_kcal_per_mol": 92.5}
{"bond": "C-H", "radicals_formed": "C#C[CH]C(=O)NCO + hydrogen atom ([H])", "enthalpy_of_homolysis_kcal_per_mol": 86.6}
{"bond": "C-C", "radicals_formed": "C#C[CH2] + O=[C]NCO", "enthalpy_of_homolysis_kcal_per_mol": 78.4}

**N#CC=CCC1CC1**

{"bond": "C-C", "radicals_formed": "[C]#N + [CH]=CCC1CC1", "enthalpy_of_homolysis_kcal_per_mol": 133.6}
{"bond": "C-H", "radicals_formed": "N#CC=[C]CC1CC1 + hydrogen atom ([H])", "enthalpy_of_homolysis_kcal_per_mol": 109.8}
{"bond": "C-H", "radicals_formed": "N#CC=CCC1[CH]C1 + hydrogen atom ([H])", "enthalpy_of_homolysis_kcal_per_mol": 108.8}
{"bond": "C-H", "radicals_formed": "N#CC=CC[C]1CC1 + hydrogen atom ([H])", "enthalpy_of_homolysis_kcal_per_mol": 106.7}
{"bond": "C-H", "radicals_formed": "N#C[C]=CCC1CC1 + hydrogen atom ([H])", "enthalpy_of_homolysis_kcal_per_mol": 106.5}
{"bond": "C-C", "radicals_formed": "[CH]=CC#N + [CH2]C1CC1", "enthalpy_of_homolysis_kcal_per_mol": 102.2}
{"bond": "C-C", "radicals_formed": "[CH2]C=CC#N + [CH]1CC1", "enthalpy_of_homolysis_kcal_per_mol": 82.2}
{"bond": "C-H", "radicals_formed": "N#CC=C[CH]C1CC1 + hydrogen atom ([H])", "enthalpy_of_homolysis_kcal_per_mol": 81.0}

**CC#CC=CC=NC#N**

{"bond": "C-C", "radicals_formed": "[C]#CC + [CH]=CC=NC#N", "enthalpy_of_homolysis_kcal_per_mol": 140.1}
{"bond": "C-C", "radicals_formed": "[CH]=CC#CC + [CH]=NC#N", "enthalpy_of_homolysis_kcal_per_mol": 114.1}
{"bond": "C-H", "radicals_formed": "CC#CC=[C]C=NC#N + hydrogen atom ([H])", "enthalpy_of_homolysis_kcal_per_mol": 107.0}
{"bond": "C-N", "radicals_formed": "CC#CC=CC=[N] + [C]#N", "enthalpy_of_homolysis_kcal_per_mol": 104.6}
{"bond": "C-H", "radicals_formed": "CC#C[C]=CC=NC#N + hydrogen atom ([H])", "enthalpy_of_homolysis_kcal_per_mol": 101.1}
{"bond": "C-H", "radicals_formed": "CC#CC=C[C]=NC#N + hydrogen atom ([H])", "enthalpy_of_homolysis_kcal_per_mol": 99.8}
{"bond": "C-H", "radicals_formed": "[CH2]C#CC=CC=NC#N + hydrogen atom ([H])", "enthalpy_of_homolysis_kcal_per_mol": 86.4}

**C1NC2COCNC2N1**

{"bond": "N-H", "radicals_formed": "C1NC2COC[N]C2N1 + hydrogen atom ([H])", "enthalpy_of_homolysis_kcal_per_mol": 98.7}
{"bond": "N-H", "radicals_formed": "C1[N]C2NCOCC2N1 + hydrogen atom ([H])", "enthalpy_of_homolysis_kcal_per_mol": 95.8}
{"bond": "C-H", "radicals_formed": "[CH]1OCNC2NCNC12 + hydrogen atom ([H])", "enthalpy_of_homolysis_kcal_per_mol": 95.6}
{"bond": "N-H", "radicals_formed": "C1[N]C2COCNC2N1 + hydrogen atom ([H])", "enthalpy_of_homolysis_kcal_per_mol": 94.6}
{"bond": "C-H", "radicals_formed": "C1N[C]2COCNC2N1 + hydrogen atom ([H])", "enthalpy_of_homolysis_kcal_per_mol": 94.3}
{"bond": "C-H", "radicals_formed": "C1N[C]2NCOCC2N1 + hydrogen atom ([H])", "enthalpy_of_homolysis_kcal_per_mol": 93.8}
{"bond": "C-H", "radicals_formed": "[CH]1NC2NCNC2CO1 + hydrogen atom ([H])", "enthalpy_of_homolysis_kcal_per_mol": 93.7}
{"bond": "C-H", "radicals_formed": "[CH]1NC2COCNC2N1 + hydrogen atom ([H])", "enthalpy_of_homolysis_kcal_per_mol": 91.7}

**FC1CSCS1**

{"bond": "C-F", "radicals_formed": "fluorine atom ([F]) + [CH]1CSCS1", "enthalpy_of_homolysis_kcal_per_mol": 105.0}
{"bond": "C-H", "radicals_formed": "F[C]1CSCS1 + hydrogen atom ([H])", "enthalpy_of_homolysis_kcal_per_mol": 97.0}
{"bond": "C-H", "radicals_formed": "FC1[CH]SCS1 + hydrogen atom ([H])", "enthalpy_of_homolysis_kcal_per_mol": 90.1}
{"bond": "C-H", "radicals_formed": "FC1CS[CH]S1 + hydrogen atom ([H])", "enthalpy_of_homolysis_kcal_per_mol": 87.5}

**CC(C)(C)S(C)(=O)=O**

{"bond": "C-H", "radicals_formed": "[CH2]S(=O)(=O)C(C)(C)C + hydrogen atom ([H])", "enthalpy_of_homolysis_kcal_per_mol": 104.3}
{"bond": "C-H", "radicals_formed": "[CH2]C(C)(C)S(C)(=O)=O + hydrogen atom ([H])", "enthalpy_of_homolysis_kcal_per_mol": 101.0}
{"bond": "C-C", "radicals_formed": "methyl radical ([CH3]) + C[C](C)S(C)(=O)=O", "enthalpy_of_homolysis_kcal_per_mol": 87.7}
{"bond": "C-S", "radicals_formed": "tert-butyl radical (C[C](C)C) + C[S](=O)=O", "enthalpy_of_homolysis_kcal_per_mol": 70.6}
{"bond": "C-S", "radicals_formed": "CC(C)(C)[S](=O)=O + methyl radical ([CH3])", "enthalpy_of_homolysis_kcal_per_mol": 69.9}